Proton affinities (computed, gas phase, 298.15 K, machine-learned potential, ±1.9 kJ/mol)

C=C(C)C=CC(=O)C[N+](=O)[O-]

ion formed,atom,proton affinity (kJ/mol)
C=C(C)C=CC(=[OH+])C[N+](=O)[O-],O,852.1

Nc1ccccc1 (aniline)

ion formed,atom,proton affinity (kJ/mol)
[NH3+]c1ccccc1,N,879.1

N#Cc1cocc1Cl

ion formed,atom,proton affinity (kJ/mol)
[NH+]#Cc1cocc1Cl,N,789.8